# Reaction enthalpies from bond strengths (computed, gas phase, 298.15 K, bond dissociation enthalpies in kcal/mol, ±0.6 kcal/mol)

NC(=O)c1cccc(C2CC2)c1 + Cl → NC(=O)c1cccc(C2(Cl)CC2)c1 + [H][H]; broken C-H in NC(=O)c1cccc(C2CC2)c1 98.2, Cl-H in Cl 103.0; formed C-Cl in NC(=O)c1cccc(C2(Cl)CC2)c1 80.9, H-H in [H][H] 104.1; ΔH 201.2 - 185.0 = 16.2 kcal/mol